Isomers of C9H17N5O (computed, isolated molecules, 298.15 K, ±1 kJ/mol)

isomer                           ΔH relative to the lowest isomer listed (kJ/mol)
CC[C@@](C)(C/C=N\O)CNc1ncn[nH]1  0
CC[C@@](C)(C/C=N/O)CNc1ncn[nH]1  6